# Reaction enthalpies from bond strengths, calculated (gas phase, 298.15 K, bond dissociation enthalpies in kcal/mol, ±0.5 kcal/mol)

C#Cc1cccc(NC(C)=O)c1C(C)=O + ClCl (chlorine) -> Cl (hydrogen chloride) + C#Cc1c(Cl)ccc(NC(C)=O)c1C(C)=O
Broken: H-C in C#Cc1cccc(NC(C)=O)c1C(C)=O 114.6, Cl-Cl in ClCl (chlorine) 57.8
Formed: H-Cl in Cl (hydrogen chloride) 103.0, C-Cl in C#Cc1c(Cl)ccc(NC(C)=O)c1C(C)=O 96.7
ΔH = 172.4 - 199.7 = -27.3 kcal/mol

CCCc1cccc(C)c1 + Cl (hydrogen chloride) -> CCCc1cc(C)cc(Cl)c1 + [H][H] (hydrogen)
Broken: C-H in CCCc1cccc(C)c1 112.3, Cl-H in Cl (hydrogen chloride) 103.0
Formed: C-Cl in CCCc1cc(C)cc(Cl)c1 97.1, H-H in [H][H] (hydrogen) 104.1
ΔH = 215.3 - 201.2 = 14.1 kcal/mol

CCc1ncccc1SC + C (methane) -> CC (ethane) + CSc1cccnc1C
Broken: C-C in CCc1ncccc1SC 78.5, C-H in C (methane) 104.7
Formed: C-C in CC (ethane) 90.0, C-H in CSc1cccnc1C 90.5
ΔH = 183.2 - 180.5 = 2.7 kcal/mol

CC=CP(=O)(O)O + CCl (chloromethane) -> C (methane) + O=P(O)(O)C=CCCl
Broken: H-C in CC=CP(=O)(O)O 87.8, C-Cl in CCl (chloromethane) 83.6
Formed: H-C in C (methane) 104.7, C-Cl in O=P(O)(O)C=CCCl 68.4
ΔH = 171.4 - 173.1 = -1.7 kcal/mol

Nc1ccc(C(O)(O)CC2CCC2)cc1 + Cl (hydrogen chloride) -> Nc1ccc(C(O)(O)CC2(Cl)CCC2)cc1 + [H][H] (hydrogen)
Broken: C-H in Nc1ccc(C(O)(O)CC2CCC2)cc1 97.7, Cl-H in Cl (hydrogen chloride) 103.0
Formed: C-Cl in Nc1ccc(C(O)(O)CC2(Cl)CCC2)cc1 84.9, H-H in [H][H] (hydrogen) 104.1
ΔH = 200.7 - 189.0 = 11.7 kcal/mol